# Computed bond dissociation enthalpy by substituent (gas phase, 298.15 K, machine-learned potential, ±0.5 kcal/mol)

| substituent | molecule | product | bond dissociation enthalpy (kcal/mol) |
| --- | --- | --- | --- |
| hydroxy | COCC(Br)CO | COC[CH]CO + [Br] | 72.2 |
| propynyl | CC#CCC(Br)COC | CC#CC[CH]COC + [Br] | 72.6 |
| carboxymethyl | COCC(Br)CCC(=O)O | COC[CH]CCC(=O)O + [Br] | 71.7 |
| dihydroxyboryl | COCC(Br)CB(O)O | COC[CH]CB(O)O + [Br] | 68.5 |
| 2-hydroxyethyl | COCC(Br)CCCO | COC[CH]CCCO + [Br] | 69.9 |
| H | COCC(C)Br | C[CH]COC + [Br] | 71.9 |
| 4-aminophenyl | COCC(Br)Cc1ccc(N)cc1 | COC[CH]Cc1ccc(N)cc1 + [Br] | 72.3 |

| substituent | molecule | product | bond dissociation enthalpy (kcal/mol) |
| --- | --- | --- | --- |
| methyl | Cc1cocc1N(C)C | Cc1co[c]c1N(C)C + [H] | 118.9 |
| fluoro | CN(C)c1cocc1F | CN(C)c1[c]occ1F + [H] | 117.8 |
| benzyl | CN(C)c1cocc1Cc1ccccc1 | CN(C)c1[c]occ1Cc1ccccc1 + [H] | 118.8 |
| formyl | CN(C)c1cocc1C=O | CN(C)c1[c]occ1C=O + [H] | 117.2 |
| methylthio | CSc1cocc1N(C)C | CSc1co[c]c1N(C)C + [H] | 118.2 |
| methoxycarbonyl | COC(=O)c1cocc1N(C)C | COC(=O)c1co[c]c1N(C)C + [H] | 117.4 |
| ethyl | CCc1cocc1N(C)C | CCc1co[c]c1N(C)C + [H] | 118.8 |
| hydroxy | CN(C)c1cocc1O | CN(C)c1[c]occ1O + [H] | 118.8 |
| cyano | CN(C)c1cocc1C#N | CN(C)c1[c]occ1C#N + [H] | 116.8 |
| aminomethyl | CN(C)c1cocc1CN | CN(C)c1[c]occ1CN + [H] | 118.9 |
| hydroxymethyl | CN(C)c1cocc1CO | CN(C)c1[c]occ1CO + [H] | 119.1 |
| acetoxy | CC(=O)Oc1cocc1N(C)C | CC(=O)Oc1co[c]c1N(C)C + [H] | 118.7 |

| substituent | molecule | product | bond dissociation enthalpy (kcal/mol) |
| --- | --- | --- | --- |
| vinyl | C=Cc1ccccc1NC(C)=O | C=Cc1c[c]ccc1NC(C)=O + [H] | 113.4 |
| methoxycarbonyl | COC(=O)c1ccccc1NC(C)=O | COC(=O)c1c[c]ccc1NC(C)=O + [H] | 113.7 |
| carbamoyl | CC(=O)Nc1ccccc1C(N)=O | CC(=O)Nc1cc[c]cc1C(N)=O + [H] | 113.7 |
| phenyl | CC(=O)Nc1ccccc1-c1ccccc1 | CC(=O)Nc1cc[c]cc1-c1ccccc1 + [H] | 113.3 |
| ethynyl | C#Cc1ccccc1NC(C)=O | C#Cc1c[c]ccc1NC(C)=O + [H] | 113.6 |
| dimethylamino | CC(=O)Nc1ccccc1N(C)C | CC(=O)Nc1cc[c]cc1N(C)C + [H] | 112.9 |
| cyclopropyl | CC(=O)Nc1ccccc1C1CC1 | CC(=O)Nc1cc[c]cc1C1CC1 + [H] | 113.2 |
| acetamido | CC(=O)Nc1ccccc1NC(C)=O | CC(=O)Nc1c[c]ccc1NC(C)=O + [H] | 113.2 |
| amino | CC(=O)Nc1ccccc1N | CC(=O)Nc1cc[c]cc1N + [H] | 112.9 |
| H | CC(=O)Nc1ccccc1 | CC(=O)Nc1cc[c]cc1 + [H] | 113.4 |
| hydroxymethyl | CC(=O)Nc1ccccc1CO | CC(=O)Nc1cc[c]cc1CO + [H] | 113.4 |
| acetyl | CC(=O)Nc1ccccc1C(C)=O | CC(=O)Nc1cc[c]cc1C(C)=O + [H] | 113.7 |